Conformers of C=Cc1nncc2c1[C@@H](P(C)C)[C@@](S)(C=C)CC2, computed (isolated molecules, atoms numbered as in the SMILES, hydrogens last, machine-learned potential, ±0.1 kcal/mol)

| conformer | shape | ΔE (kcal/mol) |
| --- | --- | --- |
| 1 | C1-C2-C3-N4 7°; C8-C9-P10-C11 -31°; C9-C13-S14-H30 -44°; C9-C13-C15-C16 121° | 0.00 |
| 2 | C1-C2-C3-N4 7°; C8-C9-P10-C11 -76°; C9-C13-S14-H30 165°; C9-C13-C15-C16 133° | 0.60 |
| 3 | C1-C2-C3-N4 9°; C8-C9-P10-C11 24°; C9-C13-S14-H30 -43°; C9-C13-C15-C16 136° | 0.87 |
| 4 | C1-C2-C3-N4 -134°; C8-C9-P10-C11 -72°; C9-C13-S14-H30 164°; C9-C13-C15-C16 134° | 1.88 |
| 5 | C1-C2-C3-N4 21°; C8-C9-P10-C11 -108°; C9-C13-S14-H30 75°; C9-C13-C15-C16 -28° | 2.15 |